Relaxed molecules, calculated positions (Å). Atoms in no particular order

{"atoms": ["H", "H", "H", "C", "C", "H", "C", "F", "N", "H", "O", "H", "C", "C", "H", "H", "C", "H", "C", "H", "C", "C", "C", "H", "H"],
 "positions": [[0.554, -2.398, 1.365], [-0.655, -0.673, -3.066], [0.832, 1.998, -2.988], [-1.24, -1.754, 2.337], [1.624, 0.087, -0.83], [-1.615, -2.747, 2.538], [0.197, -0.047, -2.807], [-3.14, -0.84, 3.371], [0.415, -0.17, -1.377], [-0.192, 1.442, -4.317], [2.602, 0.383, -1.496], [-0.911, 1.809, -2.746], [-1.537, 0.643, 2.511], [0.443, -0.256, 1.433], [-2.135, 1.476, 2.848], [2.425, -0.856, 0.873], [-1.971, -0.65, 2.738], [1.078, -0.447, -3.306], [-0.031, -1.545, 1.684], [2.224, 0.872, 1.027], [-0.326, 0.829, 1.855], [-0.035, 1.391, -3.24], [1.728, -0.038, 0.688], [0.029, 1.835, 1.672], [-0.363, -0.344, -0.766]]}

Bonds of each atom but hydrogen, with their lengths:
C4: H6 1.080, C17 1.383, C19 1.390
C5: N9 1.352, O11 1.220, C23 1.527
C7: H2 1.089, N9 1.452, H18 1.089, C22 1.520
F8: C17 1.343
N9: C5 1.352, C7 1.452, H25 1.004
O11: C5 1.220
C13: H15 1.079, C17 1.383, C21 1.390
C14: C19 1.396, C21 1.395, C23 1.501
C17: C4 1.383, F8 1.343, C13 1.383
C19: H1 1.082, C4 1.390, C14 1.396
C21: C13 1.390, C14 1.395, H24 1.082
C22: H3 1.088, C7 1.520, H10 1.090, H12 1.089
C23: C5 1.527, C14 1.501, H16 1.090, H20 1.090

Double bond: C5=O11
Aromatic bonds: C4:C17, C4:C19, C13:C17, C13:C21, C14:C19, C14:C21

SMILES: CCNC(=O)Cc1ccc(F)cc1

Atoms in the order of the SMILES: C22, C7, N9, C5, O11, C23, C14, C19, C4, C17, F8, C13, C21


{"atoms": ["C", "C", "C", "C", "H", "H", "N", "C", "H", "H", "C", "H", "O", "H", "C", "C", "H", "C", "C", "H", "H", "H", "H", "C", "H", "N", "H", "C", "C", "H"],
 "positions": [[2.974, -0.319, -1.171], [5.156, -0.854, -0.201], [-2.353, 2.195, -0.745], [-1.372, 1.118, -0.231], [-2.592, -2.932, 1.212], [-1.01, -0.174, -1.918], [-1.015, -2.157, 0.629], [-1.382, -0.25, -0.894], [3.672, -2.151, 1.596], [-3.26, 1.731, -1.134], [-0.545, -1.228, -0.123], [-2.839, 0.549, 1.276], [-2.413, -2.179, 0.644], [-3.541, 2.941, 1.036], [3.725, -0.95, -0.183], [1.704, -1.754, 0.846], [-1.377, 1.208, 2.038], [0.934, -1.13, -0.144], [1.589, -0.409, -1.146], [1.023, 0.087, -1.92], [-1.839, 3.436, 0.981], [3.472, 0.235, -1.952], [-1.983, 2.921, -1.466], [3.084, -1.67, 0.829], [1.202, -2.302, 1.628], [6.312, -0.771, -0.215], [-0.358, 1.523, -0.206], [-2.543, 2.647, 0.719], [-2.022, 1.262, 1.164], [-2.403, -0.622, -0.947]]}

Bonds of each atom but hydrogen, with their lengths:
C1: C15 1.392, C19 1.388, H22 1.079
C2: C15 1.434, N26 1.159
C3: C4 1.545, H10 1.091, H23 1.088, C28 1.544
C4: C3 1.545, C8 1.520, H27 1.092, C29 1.546
N7: C11 1.284, O13 1.398
C8: C4 1.520, H6 1.092, C11 1.500, H30 1.088
C11: N7 1.284, C8 1.500, C18 1.482
O13: H5 0.960, N7 1.398
C15: C1 1.392, C2 1.434, C24 1.398
C16: C18 1.401, C24 1.383, H25 1.079
C18: C11 1.482, C16 1.401, C19 1.397
C19: C1 1.388, C18 1.397, H20 1.080
C24: H9 1.080, C15 1.398, C16 1.383
N26: C2 1.159
C28: C3 1.544, H14 1.088, H21 1.089, C29 1.545
C29: C4 1.546, H12 1.090, H17 1.088, C28 1.545

Double bond: N7=C11
Triple bond: C2#N26
Aromatic bonds: C1:C15, C1:C19, C15:C24, C16:C18, C16:C24, C18:C19

SMILES: N#Cc1ccc(/C(CC2CCC2)=N/O)cc1

Atoms in the order of the SMILES: N26, C2, C15, C1, C19, C18, C11, C8, C4, C3, C28, C29, N7, O13, C16, C24